**Reaction thermochemistry (calculated, isolated molecules, 298.15 K, ±5 kJ/mol)**

| reaction | type | ΔH (kJ/mol) | ΔG (kJ/mol) | log10 K |
| --- | --- | --- | --- | --- |
| C#Cc1cc(C(=NO)N(CN)C(C#C)CCc2ccn[nH]2)cnn1 + [H][H] (hydrogen) = C#CC(CCc1ccn[nH]1)N(CN)C(=NO)c1cnnc(C=C)c1 | hydrogenation of the C#C bond to C=C | -179.5 | -147.8 | 25.9 |
| C#Cc1cc(C(=NO)N(CN)C(C#C)CCc2ccn[nH]2)cnn1 + O[N+](=O)[O-] (nitric acid) = C#Cc1nncc(C(=NO)N(CN)C(C#C)CCc2ccn[nH]2)c1[N+](=O)[O-] + O (water) | nitration of the aromatic ring with nitric acid | -100.7 | -94.3 | 16.5 |
| C#Cc1cc(C(=NO)N(CN)C(C#C)CCc2ccn[nH]2)cnn1 + ClCl (chlorine) = C#Cc1cc(C(=NO)N(CN)C(Cl)(C#C)CCc2ccn[nH]2)cnn1 + Cl (hydrogen chloride) | chlorination of a saturated carbon | -102.0 | -100.9 | 17.7 |
| C#Cc1cc(C(=NO)N(CN)C(C#C)CCc2ccn[nH]2)cnn1 + [H][H] (hydrogen) = C#Cc1cc(C(=NO)N(CN)C(C=C)CCc2ccn[nH]2)cnn1 | hydrogenation of the C#C bond to C=C | -177.8 | -144.0 | 25.2 |